**Computed conformers (isolated molecules, atoms numbered as in the SMILES, hydrogens last, machine-learned potential, ±0.4 kJ/mol)**

C#C[C@@]1(C(=O)[C@]23CNCC[C@H]2NC3)CCCOC1

| conformer | shape | energy above the lowest (kJ/mol) |
| --- | --- | --- |
| 1 | C2-C3-C4-O5 105°; C3-C4-C6-C7 -104° | 0.0 |
| 2 | C2-C3-C4-O5 106°; C3-C4-C6-C7 80° | 12.0 |
| 3 | C2-C3-C4-O5 165°; C3-C4-C6-C7 87° | 12.5 |
| 4 | C2-C3-C4-O5 -173°; C3-C4-C6-C7 -81° | 12.8 |
| 5 | C2-C3-C4-O5 151°; C3-C4-C6-C7 102° | 17.2 |

C#CC1(C(=O)[C@@H]2N[C@H]3COc4ncnnc4[C@H]32)CC1

| conformer | shape | energy above the lowest (kJ/mol) |
| --- | --- | --- |
| 1 | C2-C3-C4-O5 177°; C3-C4-C6-N7 -180° | 0.0 |
| 2 | C2-C3-C4-O5 -174°; C3-C4-C6-N7 -167°; hydrogen bond N7-H···O5 2.24 Å | 16.3 |
| 3 | C2-C3-C4-O5 -172°; C3-C4-C6-N7 -168°; hydrogen bond N7-H···O5 2.25 Å | 16.4 |
| 4 | C2-C3-C4-O5 178°; C3-C4-C6-N7 176° | 18.1 |
| 5 | C2-C3-C4-O5 175°; C3-C4-C6-N7 -171° | 24.2 |